Bonds broken and formed (calculated, isolated molecules, 298.15 K, bond dissociation enthalpies in kJ/mol, ±2 kJ/mol)

C=COCC=CCC(C)=O + C → C=COCC=CC + CC(C)=O; broken C-C in C=COCC=CCC(C)=O 399.9, C-H in C 438.0; formed C-C in C=COCC=CC 427.8, C-H in CC(C)=O 403.2; ΔH 837.9 - 831.0 = 6.9 kJ/mol